## Computed bonds broken and formed (gas phase, 298.15 K, bond dissociation enthalpies in kJ/mol, machine-learned potential, ±2 kJ/mol)

OCSc1ncco1 + C -> Cc1ncco1 + OCS; broken C-S in OCSc1ncco1 406.7, C-H in C 438.0; formed C-C in Cc1ncco1 476.0, S-H in OCS 365.5; ΔH 844.7 - 841.5 = 3.2 kJ/mol

OCc1cc(O)c[nH]1 + ClCl -> OCc1[nH]cc(O)c1Cl + Cl; broken C-H in OCc1cc(O)c[nH]1 501.1, Cl-Cl in ClCl 242.0; formed C-Cl in OCc1[nH]cc(O)c1Cl 432.4, H-Cl in Cl 431.1; ΔH 743.1 - 863.5 = -120.4 kJ/mol

OCc1cncnn1 + ClCl -> Cl + OCc1nncnc1Cl; broken H-C in OCc1cncnn1 438.9, Cl-Cl in ClCl 242.0; formed H-Cl in Cl 431.1, C-Cl in OCc1nncnc1Cl 378.6; ΔH 680.9 - 809.7 = -128.8 kJ/mol

OCc1cnncn1 + N -> NCO + c1cnncn1; broken C-C in OCc1cnncn1 399.7, N-H in N 448.6; formed C-N in NCO 368.7, C-H in c1cnncn1 440.6; ΔH 848.3 - 809.3 = 39.0 kJ/mol